Computed bond dissociation enthalpies of N#CCSC(=O)CCF (gas phase, 298.15 K, from a machine-learned potential, ±0.5 kcal/mol)

bond	radicals formed	bond dissociation enthalpy (kcal/mol)
C-S	[CH2]C#N + O=C([S])CCF	67.3
C-S	N#CC[S] + O=[C]CCF	76.7
C-C	N#CCS[C]=O + [CH2]CF	84.8
C-C	[CH2]C(=O)SCC#N + [CH2]F	86.5
C-H	N#C[CH]SC(=O)CCF + hydrogen atom, [H]	87.8
C-H	N#CCSC(=O)[CH]CF + hydrogen atom, [H]	94.7
C-H	N#CCSC(=O)C[CH]F + hydrogen atom, [H]	100.5
C-C	[C]#N + [CH2]SC(=O)CCF	110.8
C-F	[CH2]CC(=O)SCC#N + fluorine atom, [F]	112.2